## Calculated conformers (isolated molecules, atoms numbered as in the SMILES, hydrogens last, ±0.4 kJ/mol)

### CC[C@](C)(c1cccc2c1CCCCC2)[C@H]1CO[C@@H]2CO[C@@]21CO

conformer: shape | relative energy (kJ/mol)
1: C1-C2-C3-C4 50°; C2-C3-C5-C6 -6°; C2-C3-C16-C17 -60°; O21-C22-C23-O24 60°; C22-C23-O24-H54 -160° | 0.0
2: C1-C2-C3-C4 76°; C2-C3-C5-C6 -57°; C2-C3-C16-C17 177°; O21-C22-C23-O24 49°; C22-C23-O24-H54 -56° | 2.4
3: C1-C2-C3-C4 53°; C2-C3-C5-C6 -11°; C2-C3-C16-C17 -60°; O21-C22-C23-O24 49°; C22-C23-O24-H54 -58° | 11.3
4: C1-C2-C3-C4 -177°; C2-C3-C5-C6 6°; C2-C3-C16-C17 -40°; O21-C22-C23-O24 163°; C22-C23-O24-H54 85° | 15.2
5: C1-C2-C3-C4 63°; C2-C3-C5-C6 -40°; C2-C3-C16-C17 167°; O21-C22-C23-O24 -58°; C22-C23-O24-H54 50°; hydrogen bond O24-H···O21 2.26 Å | 19.2

### CC[C@](C)(c1ccccc1)[C@H](C)/C(=C/C=O)NN

1: C1-C2-C3-C4 63°; C2-C3-C5-C6 153°; C2-C3-C11-C12 -58°; C3-C11-C13-C14 83°; C13-C14-C15-O16 -1°; hydrogen bond N17-H···O16 1.77 Å | 0.0
2: C1-C2-C3-C4 63°; C2-C3-C5-C6 -38°; C2-C3-C11-C12 -162°; C3-C11-C13-C14 -93°; C13-C14-C15-O16 1°; hydrogen bond N17-H···O16 1.77 Å | 8.3
3: C1-C2-C3-C4 63°; C2-C3-C5-C6 143°; C2-C3-C11-C12 -164°; C3-C11-C13-C14 -92°; C13-C14-C15-O16 0°; hydrogen bond N17-H···O16 1.81 Å | 14.7
4: C1-C2-C3-C4 59°; C2-C3-C5-C6 -28°; C2-C3-C11-C12 53°; C3-C11-C13-C14 79°; C13-C14-C15-O16 2°; hydrogen bond N17-H···O16 1.82 Å | 18.0
5: C1-C2-C3-C4 59°; C2-C3-C5-C6 -31°; C2-C3-C11-C12 175°; C3-C11-C13-C14 -106°; C13-C14-C15-O16 3°; hydrogen bond N18-H···O16 1.74 Å | 27.1

### CC[C@](C)(c1ccccc1)[C@H](C)/C(=C\C=O)NN

1: C1-C2-C3-C4 58°; C2-C3-C5-C6 -26°; C2-C3-C11-C12 175°; C3-C11-C13-C14 -108°; C13-C14-C15-O16 178° | 0.0
2: C1-C2-C3-C4 53°; C2-C3-C5-C6 169°; C2-C3-C11-C12 54°; C3-C11-C13-C14 -101°; C13-C14-C15-O16 8° | 0.3
3: C1-C2-C3-C4 62°; C2-C3-C5-C6 152°; C2-C3-C11-C12 -164°; C3-C11-C13-C14 -98°; C13-C14-C15-O16 5° | 1.9
4: C1-C2-C3-C4 -65°; C2-C3-C5-C6 -62°; C2-C3-C11-C12 -92°; C3-C11-C13-C14 -122°; C13-C14-C15-O16 6° | 8.4
5: C1-C2-C3-C4 180°; C2-C3-C5-C6 -175°; C2-C3-C11-C12 71°; C3-C11-C13-C14 -102°; C13-C14-C15-O16 179° | 18.9

### CC[C@](C)(c1ccccc1)[C@@H](C)/C(=C/C=O)NN

1: C1-C2-C3-C4 60°; C2-C3-C5-C6 -42°; C2-C3-C11-C12 -62°; C3-C11-C13-C14 -83°; C13-C14-C15-O16 1°; hydrogen bond N17-H···O16 1.78 Å | 0.0
2: C1-C2-C3-C4 64°; C2-C3-C5-C6 -55°; C2-C3-C11-C12 -178°; C3-C11-C13-C14 -81°; C13-C14-C15-O16 0°; hydrogen bond N17-H···O16 1.77 Å | 2.7
3: C1-C2-C3-C4 61°; C2-C3-C5-C6 138°; C2-C3-C11-C12 64°; C3-C11-C13-C14 -77°; C13-C14-C15-O16 1°; hydrogen bond N17-H···O16 1.78 Å | 7.1
4: C1-C2-C3-C4 173°; C2-C3-C5-C6 -75°; C2-C3-C11-C12 -176°; C3-C11-C13-C14 -76°; C13-C14-C15-O16 -4°; hydrogen bond N17-H···O16 1.77 Å | 16.4
5: C1-C2-C3-C4 -49°; C2-C3-C5-C6 -43°; C2-C3-C11-C12 -72°; C3-C11-C13-C14 -79°; C13-C14-C15-O16 1°; hydrogen bond N17-H···O16 1.83 Å | 21.9

### CC[C@](C)(c1ccccc1)[C@@H](C)/C(=C\C=O)NN

1: C1-C2-C3-C4 62°; C2-C3-C5-C6 -46°; C2-C3-C11-C12 65°; C3-C11-C13-C14 112°; C13-C14-C15-O16 -180° | 0.0
2: C1-C2-C3-C4 -61°; C2-C3-C5-C6 -44°; C2-C3-C11-C12 50°; C3-C11-C13-C14 100°; C13-C14-C15-O16 -6° | 4.0
3: C1-C2-C3-C4 65°; C2-C3-C5-C6 -56°; C2-C3-C11-C12 -176°; C3-C11-C13-C14 105°; C13-C14-C15-O16 -7° | 4.8
4: C1-C2-C3-C4 60°; C2-C3-C5-C6 -39°; C2-C3-C11-C12 61°; C3-C11-C13-C14 -79°; C13-C14-C15-O16 -178° | 12.1
5: C1-C2-C3-C4 59°; C2-C3-C5-C6 -31°; C2-C3-C11-C12 -64°; C3-C11-C13-C14 -85°; C13-C14-C15-O16 178° | 13.9

### CC[C@](C)(c1nc(/C=N/OC)sc1N(C)C)[C@H](/C=N/O)C(=O)O

1: C1-C2-C3-C4 52°; C2-C3-C5-N6 171°; N6-C7-C8-N9 179°; C8-N9-O10-C11 179°; S12-C13-N14-C15 76° | 0.0
2: C1-C2-C3-C4 -69°; C2-C3-C5-N6 -116°; N6-C7-C8-N9 180°; C8-N9-O10-C11 180°; S12-C13-N14-C15 -65° | 1.6
3: C1-C2-C3-C4 59°; C2-C3-C5-N6 -50°; N6-C7-C8-N9 180°; C8-N9-O10-C11 179°; S12-C13-N14-C15 -74° | 3.6
4: C1-C2-C3-C4 -57°; C2-C3-C5-N6 -87°; N6-C7-C8-N9 -3°; C8-N9-O10-C11 179°; S12-C13-N14-C15 54°; hydrogen bond O23-H···N6 1.70 Å | 14.3
5: C1-C2-C3-C4 -175°; C2-C3-C5-N6 -89°; N6-C7-C8-N9 180°; C8-N9-O10-C11 -178°; S12-C13-N14-C15 -75°; hydrogen bond O23-H···N19 1.75 Å | 16.1